Tautomeric equilibria, calculated (isolated molecules, 298.15 K, ±1.9 to 4 kJ/mol)

| tautomer A | tautomer B | ΔH (A to B) (kJ/mol) | ΔG (A to B) (kJ/mol) | B at equilibrium (%) |
| --- | --- | --- | --- | --- |
| O=S(=O)(c1nnc(B(O)O)[nH]1)c1ncns1 | O=S(=O)(c1n[nH]c(B(O)O)n1)c1ncns1 | -13.7 | -13.7 | >99 |
| O=S(=O)(c1nc(B(O)O)n[nH]1)c1ncns1 | O=S(=O)(c1n[nH]c(B(O)O)n1)c1ncns1 | -9.3 | -9.6 | 98 |
| O=S(=O)(C1=NNC(=C=NO)C(F)=C1Cl)C1CCC1 | O=S(=O)(c1nnc(C=NO)c(F)c1Cl)C1CCC1 | -146.7 | -143.8 | >99 |
| O=NCc1nnc(S(=O)(=O)C2CCC2)c(Cl)c1F | O=S(=O)(c1nnc(C=NO)c(F)c1Cl)C1CCC1 | -64.4 | -63.8 | >99 |
| O=NC=C1NN=C(S(=O)(=O)C2CCC2)C(Cl)=C1F | O=S(=O)(c1nnc(C=NO)c(F)c1Cl)C1CCC1 | -55.9 | -58.9 | >99 |
| O=S(=O)(c1nn[nH]n1)C1CCC(S(=O)(=O)c2nccn2CO)NC1 | O=S(=O)(c1nnn[nH]1)C1CCC(S(=O)(=O)c2nccn2CO)NC1 | -8.1 | -2.8 | 76 |
| [O-][N+](O)=C(CCC1=NC=CNC1=C=NO)c1ccccc1 | O=[N+]([O-])C(CCc1nccnc1C=NO)c1ccccc1 | -211.7 | -205.9 | >99 |
| O=NC=C1NC=CN=C1CCC(c1ccccc1)[N+](=O)[O-] | O=[N+]([O-])C(CCc1nccnc1C=NO)c1ccccc1 | -97.1 | -95.1 | >99 |
| O=NCC1=NC=CNC1=CCC(c1ccccc1)=[N+]([O-])O | O=[N+]([O-])C(CCc1nccnc1C=NO)c1ccccc1 | -181.5 | -178.3 | >99 |
| O=[N+]([O-])C(CC=c1nccnc1=CNO)c1ccccc1 | O=[N+]([O-])C(CCc1nccnc1C=NO)c1ccccc1 | -134.3 | -131.3 | >99 |
| [O-][N+](O)=C(F)c1nnns1 | O=[N+]([O-])C(F)c1nnns1 | -34.6 | -36.6 | >99 |
| O=[N+]([O-])C(F)=C1N=NNS1 | O=[N+]([O-])C(F)c1nnns1 | -69.4 | -73.5 | >99 |
| O=[N+]([O-])C(F)=C1NN=NS1 | O=[N+]([O-])C(F)c1nnns1 | -39.8 | -42.0 | >99 |
| [O-][N+](O)=C(O)Cc1cnoc1 | O=[N+]([O-])C(O)Cc1cnoc1 | -43.4 | -42.4 | >99 |
| O=[N+]([O-])C(O)=C1N=CC=CN1 | O=[N+]([O-])C(O)c1ncccn1 | -51.4 | -55.6 | >99 |
| O=C(C1N=CC=CN1)[N+](=O)[O-] | O=[N+]([O-])C(O)c1ncccn1 | -104.0 | -101.2 | >99 |
| [O-][N+](O)=C(O)c1ncccn1 | O=[N+]([O-])C(O)c1ncccn1 | -29.2 | -33.1 | >99 |